One bond to hydrogen stretched or pressed, calculated positions (bohr) and forces (hartree/bohr, ±0.00018). Atoms in the order of the SMILES, hydrogens last

molecule	bond	relaxed length (bohr)	length (bohr)	force on H, away from its neighbour (hartree/bohr)	energy above the relaxed shape (hartree)
CO[C@@H]1O[C@@H]1C(=O)O	C1–H10	2.048	2.459	-0.0799	0.0201
O=C(O)N(c1ccco1)c1ccco1	C6–H16	2.031	1.788	0.1339	0.0143
O=C(O)[C@H]1COC(=O)[C@H]1c1cccs1	C11–H20	2.043	1.797	0.1308	0.0141

CO[C@@H]1O[C@@H]1C(=O)O

{"atoms": ["C", "O", "C", "O", "C", "C", "O", "O", "H", "H", "H", "H", "H", "H"],
 "positions": [[-0.561, -0.004, -4.1], [-1.122, 0.497, -1.515], [0.953, 1.231, -0.192], [2.502, -0.723, 0.844], [0.989, 0.802, 2.526], [-1.193, -0.527, 3.776], [-2.492, 0.515, 5.307], [-1.526, -2.926, 3.078], [0.738, -1.594, -4.269], [-2.696, -0.556, -5.187], [0.263, 1.66, -4.997], [2.026, 2.772, -1.018], [2.015, 2.074, 3.752], [-0.254, -3.309, 1.821]],
 "forces": [[-0.0612, -0.0154, -0.0283], [-0.0024, -0.0012, -0.0035], [0.0007, -0.0002, -0.0005], [0.0, 0.0004, -0.0002], [0.0001, -0.0003, 0.0003], [0.0001, 0.0, -0.0003], [-0.0001, 0.0003, 0.0003], [-0.0003, -0.0002, 0.0003], [-0.0033, -0.0012, -0.0011], [0.0696, 0.018, 0.0349], [-0.0033, -0.0002, -0.0014], [0.0001, 0.0002, 0.0], [-0.0001, 0.0, -0.0001], [0.0002, -0.0001, -0.0003]]}

O=C(O)N(c1ccco1)c1ccco1

{"atoms": ["O", "C", "O", "N", "C", "C", "C", "C", "O", "C", "C", "C", "C", "O", "H", "H", "H", "H", "H", "H", "H"],
 "positions": [[-4.941, -2.125, 1.798], [-2.729, -2.569, 1.554], [-1.627, -4.782, 2.136], [-0.973, -0.86, 0.648], [1.559, -1.496, 0.261], [3.663, -1.151, 1.674], [5.708, -2.128, 0.201], [4.67, -2.98, -1.981], [2.131, -2.605, -1.989], [-1.819, 1.53, -0.093], [-2.333, 2.532, -2.389], [-3.045, 5.099, -1.924], [-2.902, 5.426, 0.612], [-2.139, 3.266, 1.77], [-2.974, -5.843, 2.749], [3.721, -0.415, 3.302], [7.676, -2.191, 0.698], [5.437, -3.863, -3.639], [-2.228, 1.553, -4.165], [-3.6, 6.498, -3.287], [-3.273, 7.001, 1.837]],
 "forces": [[-0.0007, 0.0, 0.0001], [0.0004, 0.0003, 0.0], [0.0002, -0.0003, 0.0], [0.0002, -0.0002, 0.0002], [0.0018, -0.001, -0.0019], [-0.0052, -0.0535, -0.1189], [-0.0011, -0.0004, -0.0013], [0.0002, -0.0003, -0.0003], [-0.0005, 0.0, 0.0001], [-0.0004, 0.0001, -0.0006], [-0.0002, 0.0001, 0.0], [0.0002, -0.0003, 0.0005], [-0.0002, 0.0005, 0.0002], [0.0003, -0.0001, 0.0004], [0.0, 0.0, -0.0001], [0.0048, 0.0551, 0.1219], [0.0002, 0.0, 0.0002], [0.0, 0.0001, 0.0002], [0.0, -0.0001, -0.0001], [-0.0001, 0.0003, -0.0003], [0.0001, -0.0003, -0.0002]]}

O=C(O)[C@H]1COC(=O)[C@H]1c1cccs1

{"atoms": ["O", "C", "O", "C", "C", "O", "C", "O", "C", "C", "C", "C", "C", "S", "H", "H", "H", "H", "H", "H", "H", "H"],
 "positions": [[3.037, -3.03, -2.41], [0.88, -2.534, -2.919], [0.117, -1.795, -5.231], [-1.31, -2.641, -1.116], [-0.652, -3.834, 1.415], [-2.515, -2.868, 3.139], [-3.549, -0.704, 2.236], [-5.149, 0.438, 3.34], [-2.327, -0.036, -0.292], [-0.304, 1.908, 0.141], [1.043, 2.36, 2.302], [2.873, 4.301, 2.005], [2.876, 5.292, -0.374], [0.666, 3.875, -2.26], [1.618, -1.681, -6.266], [-2.847, -3.673, -2.023], [1.224, -3.263, 2.035], [-0.794, -5.88, 1.422], [-3.762, 0.685, -1.571], [0.75, 1.486, 3.844], [4.116, 4.938, 3.49], [4.048, 6.779, -1.119]],
 "forces": [[-0.0005, 0.0001, -0.0003], [0.0001, -0.0002, 0.0002], [0.0005, 0.0001, -0.0001], [0.0003, -0.0001, -0.0006], [-0.0002, 0.0, 0.0002], [-0.0001, 0.0003, -0.0002], [-0.0008, -0.0003, 0.0006], [0.0006, -0.0002, -0.0002], [0.0003, 0.0, 0.0], [0.0012, 0.0019, -0.0016], [0.0202, 0.0613, -0.1086], [-0.0004, 0.0004, -0.0015], [0.0008, 0.0008, -0.0006], [-0.0004, -0.0003, -0.0001], [-0.0004, 0.0, 0.0003], [0.0002, 0.0001, 0.0001], [0.0001, -0.0001, 0.0], [0.0, 0.0002, 0.0], [-0.0001, 0.0, 0.0001], [-0.0211, -0.0636, 0.1123], [-0.0002, -0.0001, 0.0], [-0.0003, -0.0002, 0.0001]]}